**Reaction enthalpies from bond strengths (computed, gas phase, 298.15 K, bond dissociation enthalpies in kJ/mol, from a machine-learned potential, ±3 kJ/mol)**

C=Cc1cc2cccc(C(F)(F)F)c2[nH]1 + OO → OC(F)(F)F + C=Cc1cc2cccc(O)c2[nH]1; broken C-C in C=Cc1cc2cccc(C(F)(F)F)c2[nH]1 469.0, O-O in OO 209.5; formed C-O in OC(F)(F)F 479.6, C-O in C=Cc1cc2cccc(O)c2[nH]1 468.8; ΔH 678.5 - 948.4 = -269.9 kJ/mol